Interaction energies of FBCCF and C=C, B···C (computed, isolated molecules, molecules kept rigid in the shapes that they have in contact, zero with the same shapes far apart, ±0.4 kJ/mol)

distance (Å): interaction energy (kJ/mol)
2.66: -7.9
2.86: -13.0
3.06: -14.3
3.26: -13.6
3.46: -12.0
3.76: -9.4
4.06: -7.0
4.56: -4.3
5.06: -2.7
6.06: -1.1
7.06: -0.5
9.06: -0.2